Computed conformers of NC(=O)[C@]12CCS[C@@H]1[C@H](/N=C/c1nnno1)[C@@H]2Br (isolated molecules, atoms numbered as in the SMILES, hydrogens last, machine-learned potential, ±0.4 kJ/mol)

conformer: shape, relative energy (kJ/mol)
- 1: H19-N1-C2-O3 -8°; N1-C2-C4-C5 135°; C8-C9-N10-C11 152°; N10-C11-C12-N13 179°; hydrogen bond N1-H···N10 1.98 Å, 0.0
- 2: H19-N1-C2-O3 -8°; N1-C2-C4-C5 130°; C8-C9-N10-C11 166°; N10-C11-C12-N13 180°; hydrogen bond N1-H···N10 2.03 Å, 0.5
- 3: H19-N1-C2-O3 -164°; N1-C2-C4-C5 127°; C8-C9-N10-C11 170°; N10-C11-C12-N13 -3°; hydrogen bond N1-H···N10 2.04 Å, 6.0